## Geometry and vibrations, calculated (gas phase, Å, at the energy minimum)

### C#CCC[C@@H](O)[C@H](O)c1ccc(Cl)cc1, C12H13ClO2

28
C12H13ClO2
C -0.725 -0.947 -1.099
C -2.325 2.780 0.278
C -2.567 1.625 1.007
H 3.654 -0.964 4.346
H 3.038 -2.025 0.303
C -2.056 0.417 0.547
H 0.869 -2.348 -2.295
H 0.820 -0.055 1.015
H -1.412 3.657 -1.450
C -1.305 0.357 -0.624
C 1.173 -0.986 0.573
Cl -2.968 4.288 0.834
C 3.377 -1.001 3.322
C -1.583 2.746 -0.897
H -2.245 -0.488 1.109
H -1.839 -1.143 -2.696
H -0.509 1.493 -2.261
C -1.077 1.532 -1.342
H -3.152 1.674 1.914
C 2.688 -1.095 0.748
H 3.178 -0.281 0.210
H 1.239 -0.189 -1.421
H -1.188 -1.777 -0.556
O -0.900 -1.126 -2.505
C 3.082 -1.044 2.154
O 1.263 -2.256 -1.422
C 0.784 -1.036 -0.889
H 0.687 -1.810 1.100

Vibrational wavenumbers, cm⁻¹: 29, 38, 57, 87, 96, 100, 159, 174, 224, 265, 286, 296, 321, 334, 345, 409, 416, 451, 458, 482, 502, 553, 602, 640, 642, 649, 716, 736, 777, 842, 848, 862, 931, 959, 967, 987, 1023, 1035, 1067, 1080, 1090, 1120, 1123, 1138, 1182, 1194, 1228, 1235, 1288, 1298, 1304, 1321, 1334, 1350, 1376, 1384, 1415, 1441, 1452, 1483, 1496, 1530, 1622, 1647, 2176, 2979, 3022, 3043, 3053, 3095, 3114, 3178, 3193, 3213, 3214, 3465, 3808, 3845
Zero-point energy: 586 kJ/mol
Entropy at 298.15 K (vibrations below 60 cm^-1 counted as 60): 520.2 J/(mol K)
Rotational constants (GHz): 0.717, 0.268, 0.211

### Brc1cccc2ccc(-c3ccccc3)cc12, C16H11Br

28
C16H11Br
C -1.136 -0.335 -1.484
H -2.288 2.517 0.002
H 1.902 2.035 1.596
H 3.787 1.571 3.108
C -0.056 -0.584 -0.606
C -1.459 -1.166 -2.591
C -3.319 0.241 -3.181
H 0.578 -1.439 -0.791
H 4.332 -0.761 3.739
C 3.502 -0.557 3.078
C -0.606 1.389 0.663
C -1.955 0.807 -1.266
C -1.657 1.655 -0.171
C 1.667 -1.339 1.725
H 2.962 -2.622 2.848
C 1.347 -0.027 1.365
C 0.216 0.252 0.455
H 1.061 -2.155 1.355
H -2.733 -1.553 -4.246
H -0.410 2.035 1.508
C 3.192 0.753 2.727
H -3.653 1.948 -1.944
H -4.151 0.445 -3.840
C 2.122 1.015 1.880
C -2.517 -0.895 -3.417
C 2.735 -1.602 2.574
Br -0.417 -2.702 -2.957
C -3.044 1.075 -2.130

Vibrational wavenumbers, cm⁻¹: 44, 54, 68, 120, 158, 176, 214, 255, 298, 324, 365, 411, 417, 447, 514, 523, 539, 552, 574, 626, 668, 670, 706, 710, 757, 770, 798, 830, 848, 860, 866, 911, 918, 938, 979, 981, 989, 990, 1006, 1016, 1041, 1062, 1078, 1102, 1160, 1168, 1174, 1202, 1207, 1231, 1281, 1302, 1312, 1344, 1360, 1396, 1406, 1458, 1479, 1486, 1530, 1548, 1600, 1627, 1640, 1653, 1672, 3176, 3178, 3181, 3182, 3190, 3196, 3198, 3200, 3204, 3209, 3214
Zero-point energy: 571 kJ/mol
Entropy at 298.15 K (vibrations below 60 cm^-1 counted as 60): 484.1 J/(mol K)
Rotational constants (GHz): 0.618, 0.221, 0.166

### COC(=O)C[C@@H](C)C1NCCCN1, C9H18N2O2

31
C9H18N2O2
H -1.228 1.033 -3.976
H -0.795 0.434 1.376
H -1.946 0.183 -2.575
H 1.028 2.857 -0.586
H -1.024 -2.774 -1.024
H 0.655 -1.150 -1.385
H -2.266 -1.555 0.710
N 0.049 -1.041 -0.580
C -0.655 -1.434 2.127
H 1.892 0.648 -0.959
O -1.845 1.631 -0.411
O -0.474 1.578 -2.189
C -0.485 -2.342 -0.182
C 0.507 2.035 -0.096
H 0.145 -2.075 2.509
H 0.319 -3.041 0.097
N -0.044 -0.187 1.665
H -1.772 -3.124 1.360
H 2.233 1.376 1.982
H 3.387 0.478 0.992
H -2.400 1.863 -2.915
H 0.198 2.368 0.893
C -0.737 1.725 -0.881
C 2.616 1.248 0.970
C 1.481 0.856 0.033
H 3.079 2.182 0.652
H 1.594 -1.117 0.865
C -1.407 -2.156 1.013
C 0.806 -0.429 0.515
H -1.316 -1.206 2.963
C -1.593 1.136 -2.961

Vibrational wavenumbers, cm⁻¹: 56, 66, 88, 108, 138, 175, 195, 200, 237, 267, 280, 302, 311, 384, 410, 443, 471, 499, 576, 601, 646, 753, 810, 831, 859, 869, 891, 914, 940, 944, 982, 991, 1036, 1055, 1064, 1091, 1131, 1139, 1146, 1174, 1184, 1186, 1208, 1221, 1231, 1275, 1293, 1306, 1331, 1351, 1356, 1374, 1384, 1387, 1409, 1410, 1419, 1474, 1479, 1484, 1489, 1495, 1496, 1502, 1508, 1512, 1514, 1540, 1786, 2922, 2935, 3027, 3033, 3037, 3038, 3061, 3065, 3080, 3088, 3096, 3113, 3121, 3125, 3144, 3173, 3480, 3506
Zero-point energy: 728 kJ/mol
Entropy at 298.15 K (vibrations below 60 cm^-1 counted as 60): 477.2 J/(mol K)
Rotational constants (GHz): 0.978, 0.694, 0.521

### O=C(Nc1ccccn1)Nc1cnnn1CSc1cncnc1, C13H12N8OS

35
C13H12N8OS
H -1.572 -3.790 0.149
N 1.414 0.264 2.261
C -0.440 -1.566 -1.770
C -1.900 -0.589 1.041
C -1.035 -2.938 0.553
C 2.925 3.312 -0.062
H 3.849 1.224 2.440
N -2.013 -1.893 0.685
C -3.169 -0.086 0.903
N -3.292 -2.172 0.343
C 3.242 1.704 1.686
C 1.915 1.297 1.481
N -3.986 -1.080 0.471
C -1.538 -2.033 -2.492
N -2.115 -1.304 -3.445
S 0.376 -2.481 -0.506
C 0.221 -0.449 2.184
C 0.021 -0.294 -2.096
H 0.955 3.261 -0.920
H -0.434 0.887 0.806
O 0.069 -1.449 2.861
C -1.576 -0.107 -3.681
C 1.632 2.847 -0.185
N -0.710 0.061 1.336
C 3.743 2.723 0.903
H -2.040 0.482 -4.459
N -0.533 0.443 -3.059
H 2.054 -0.169 2.905
H 3.282 4.107 -0.698
N 1.125 1.861 0.573
H -3.525 0.911 1.086
H 4.762 3.056 1.038
H -1.968 -3.006 -2.292
H -0.593 -3.174 1.518
H 0.857 0.139 -1.559

Vibrational wavenumbers, cm⁻¹: 13, 23, 30, 37, 52, 74, 79, 111, 120, 156, 184, 215, 232, 262, 279, 299, 326, 376, 400, 403, 410, 422, 446, 480, 520, 556, 612, 631, 639, 656, 682, 696, 707, 729, 735, 751, 758, 767, 783, 790, 831, 870, 877, 902, 916, 931, 983, 985, 986, 1008, 1010, 1015, 1040, 1048, 1072, 1106, 1115, 1131, 1139, 1171, 1182, 1192, 1210, 1242, 1263, 1280, 1291, 1312, 1328, 1336, 1352, 1359, 1371, 1438, 1441, 1450, 1465, 1495, 1517, 1524, 1577, 1589, 1603, 1631, 1647, 1662, 1772, 3092, 3163, 3173, 3179, 3188, 3192, 3198, 3206, 3226, 3279, 3370, 3635
Zero-point energy: 682 kJ/mol
Entropy at 298.15 K (vibrations below 60 cm^-1 counted as 60): 599.0 J/(mol K)
Rotational constants (GHz): 0.370, 0.204, 0.165

### C#Cc1nnc(NCS)cc1C(=O)Nc1nnco1, C10H8N6O2S

27
C10H8N6O2S
C 0.888 0.010 1.126
N 3.144 0.091 1.965
N -2.284 0.181 -0.678
O -1.784 -0.234 1.501
H 0.467 -0.095 2.116
C -0.644 0.353 -3.511
C -5.600 0.167 0.138
O -4.304 0.246 0.550
C -1.420 -0.017 0.368
H 5.073 0.143 2.679
H -1.917 0.253 -1.618
C 4.560 -0.048 1.742
N -5.727 0.003 -1.128
C 0.053 0.075 0.042
C -0.038 0.290 -2.469
H -6.367 0.237 0.886
C 2.273 0.092 0.911
H 4.875 0.682 1.006
N -4.424 -0.044 -1.641
C -3.654 0.104 -0.615
N 2.798 0.204 -0.312
H 4.637 -1.573 -0.047
H -1.176 0.406 -4.429
C 0.673 0.214 -1.227
N 1.999 0.270 -1.367
H 2.787 -0.313 2.814
S 5.112 -1.697 1.198

Vibrational wavenumbers, cm⁻¹: 17, 23, 40, 50, 62, 81, 99, 153, 168, 193, 219, 228, 264, 317, 325, 358, 383, 423, 428, 433, 463, 497, 564, 603, 626, 629, 647, 654, 661, 689, 694, 730, 742, 754, 779, 792, 815, 836, 876, 939, 953, 964, 992, 1033, 1040, 1096, 1117, 1128, 1179, 1224, 1230, 1258, 1272, 1291, 1329, 1380, 1445, 1448, 1473, 1511, 1529, 1558, 1585, 1642, 1672, 1764, 2167, 2703, 3105, 3172, 3204, 3306, 3450, 3505, 3622
Zero-point energy: 482 kJ/mol
Entropy at 298.15 K (vibrations below 60 cm^-1 counted as 60): 562.7 J/(mol K)
Rotational constants (GHz): 0.931, 0.144, 0.129

### CC[C@@H]1C[C@@]2(Cl)C[C@@H](C)C[C@]2(NC(=O)Nc2nnon2)C1, C13H20ClN5O2

41
C13H20ClN5O2
N -3.970 0.681 3.736
H -1.172 0.250 0.677
H -1.429 3.045 -0.223
H 2.166 -0.467 0.855
N -2.833 1.145 3.994
C -1.205 0.789 -1.896
N -0.748 1.306 2.864
H 2.461 -0.707 -0.869
H 1.918 -2.980 -1.648
N -0.225 0.595 0.706
C 1.604 -3.174 -0.620
H 0.930 -4.034 -0.655
H -0.572 4.179 -1.267
C 2.812 -3.512 0.242
O -3.959 0.141 2.476
C 0.210 1.189 1.832
C 0.941 1.781 -1.067
Cl 0.841 -0.529 -3.003
C 0.835 -1.965 -0.103
H 3.332 -4.391 -0.135
O 1.324 1.628 2.028
H -1.664 0.611 -2.865
C 0.668 0.413 -0.456
C 1.689 -0.660 -0.102
C -0.192 -0.279 -1.526
H 2.508 -3.718 1.270
H -0.402 1.763 3.690
H -2.005 0.820 -1.152
N -2.704 0.299 1.938
H 3.525 -2.688 0.267
H 1.156 2.524 -0.303
C -0.453 -1.656 -0.936
C -2.043 0.911 2.880
H -0.634 -2.401 -1.707
H -1.337 -1.628 -0.295
H 1.796 1.728 -1.737
H -0.098 2.364 -2.880
H 0.532 -2.177 0.925
H -2.076 3.440 -1.817
C -0.369 2.104 -1.858
C -1.157 3.260 -1.258

Vibrational wavenumbers, cm⁻¹: 14, 46, 57, 63, 69, 104, 107, 118, 137, 161, 214, 228, 238, 246, 261, 268, 305, 320, 329, 343, 388, 400, 422, 434, 451, 459, 472, 519, 525, 540, 630, 660, 675, 685, 712, 755, 769, 781, 790, 804, 814, 835, 843, 898, 911, 924, 930, 937, 956, 972, 990, 1012, 1038, 1049, 1060, 1072, 1082, 1098, 1112, 1113, 1146, 1167, 1170, 1179, 1203, 1209, 1228, 1247, 1262, 1269, 1286, 1302, 1307, 1316, 1325, 1329, 1337, 1352, 1363, 1368, 1392, 1412, 1418, 1425, 1495, 1499, 1501, 1502, 1503, 1506, 1507, 1510, 1514, 1544, 1590, 1660, 1785, 3027, 3027, 3032, 3035, 3042, 3051, 3066, 3071, 3077, 3087, 3101, 3108, 3111, 3115, 3117, 3122, 3137, 3139, 3576, 3637
Zero-point energy: 891 kJ/mol
Entropy at 298.15 K (vibrations below 60 cm^-1 counted as 60): 603.2 J/(mol K)
Rotational constants (GHz): 0.406, 0.204, 0.176